# Calculated reaction thermochemistry (gas phase, 298.15 K, ±3 kJ/mol)

reaction	type	reaction enthalpy (kJ/mol)
NCBCc1cccs1 + chlorine (ClCl) -> NCBCc1cc(Cl)cs1 + hydrogen chloride (Cl)	chlorination of the aromatic ring	-114
NCBCc1cccs1 + nitric acid (O[N+](=O)[O-]) -> NCBCc1ccc([N+](=O)[O-])s1 + water (O)	nitration of the aromatic ring with nitric acid	-113
NCBCc1cccs1 + chlorine (ClCl) -> NCBCc1ccc(Cl)s1 + hydrogen chloride (Cl)	chlorination of the aromatic ring	-105
NCBCc1cccs1 + methane (C) -> CBCN + 2-methylthiophene (Cc1cccs1)	exchange of groups with methane	9
NCBCc1cccs1 + nitric acid (O[N+](=O)[O-]) -> NCBCc1cc([N+](=O)[O-])cs1 + water (O)	nitration of the aromatic ring with nitric acid	-124
NCBCc1cccs1 + chlorine (ClCl) -> NCBC(Cl)c1cccs1 + hydrogen chloride (Cl)	chlorination of a saturated carbon	-116
C=CC(O)C=CN + hydrogen chloride (Cl) -> NC=CC(O)CCCl	addition of hydrogen chloride to the C=C bond	-72
C=CC(O)C=CN + chlorine (ClCl) -> C=CC(O)(Cl)C=CN + hydrogen chloride (Cl)	chlorination of a saturated carbon	-139
C=CC(O)C=CN + methane (C) -> propene (C=CC) + NC=CCO	exchange of groups with methane	19
C=CC(O)C=CN + water (O) -> NC=CC(O)CCO	addition of water to the C=C bond	-50
C=CC(O)C=CN + 1,3-butadiene (C=CC=C) -> NC=CC(O)C1CC=CCC1	Diels-Alder reaction with 1,3-butadiene	-170
C=CC(O)C=CN + bromine (BrBr) -> NC=CC(O)C(Br)CBr	addition of bromine to the C=C bond	-133
C=CC(O)C=CN -> C=CC(=O)C=CN + hydrogen ([H][H])	loss of hydrogen from the alcohol	8
CCC=CC(=O)CC#N + methanol (CO) -> CCC=CC(O)(CC#N)OC	addition of methanol to the carbonyl group	-34
CCC=CC(=O)CC#N + hydrogen cyanide (C#N) -> CCC=CC(O)(C#N)CC#N	addition of hydrogen cyanide to the carbonyl group	-35
CCC=CC(=O)CC#N + hydrogen bromide (Br) -> CCCC(Br)C(=O)CC#N	addition of hydrogen bromide to the C=C bond	-54
CCC=CC(=O)CC#N + 1,3-butadiene (C=CC=C) -> CCC1CC=CCC1C(=O)CC#N	Diels-Alder reaction with 1,3-butadiene	-154
CCC=CC(=O)CC#N + hydroxylamine (NO) -> CCC=CC(CC#N)=NO + water (O)	oxime formation	-50
CCC=CC(=O)CC#N + water (O) -> CCCC(O)C(=O)CC#N	addition of water to the C=C bond	-36
CCC=CC(=O)CC#N + methylamine (CN) -> CCC=CC(CC#N)=NC + water (O)	imine formation with methylamine	-8
CCC=CC(=O)CC#N + bromine (BrBr) -> CCC(Br)C(Br)C(=O)CC#N	addition of bromine to the C=C bond	-102
CC1CN(C=O)CCO1 + chlorine (ClCl) -> CC1CN(C=O)CC(Cl)O1 + hydrogen chloride (Cl)	chlorination of a saturated carbon	-138
CC1CN(C=O)CCO1 + hydrogen peroxide (OO) -> CC1CN(C(=O)O)CCO1 + water (O)	oxidation of the C(=O)-H group with hydrogen peroxide	-344
CC1CN(C=O)CCO1 + chlorine (ClCl) -> CC1(Cl)CN(C=O)CCO1 + hydrogen chloride (Cl)	chlorination of a saturated carbon	-144
CCCC(=O)OCOC + water (O) -> CCCC(=O)O + COCO	hydrolysis of the C(=O)-O bond	4
CCCC(=O)OCOC + chlorine (ClCl) -> COCOC(=O)CC(C)Cl + hydrogen chloride (Cl)	chlorination of a saturated carbon	-127
CCCC(=O)OCOC + methane (C) -> ethane (CC) + CCC(=O)OCOC	exchange of groups with methane	11
CCCC(=O)OCOC + methane (C) -> butane (CCCC) + COCOC=O	exchange of groups with methane	45
CCCC(=O)OCOC + chlorine (ClCl) -> CCCC(=O)OC(Cl)OC + hydrogen chloride (Cl)	chlorination of a saturated carbon	-132
CC1COC(Br)C1 + hydrogen chloride (Cl) -> CC1COC(Cl)C1 + hydrogen bromide (Br)	exchange of bromine for chlorine	7
CC1COC(Br)C1 + ammonia (N) -> CC1COC(N)C1 + hydrogen bromide (Br)	exchange of bromine for amino	7
CC1COC(Br)C1 + chlorine (ClCl) -> CC1(Cl)COC(Br)C1 + hydrogen chloride (Cl)	chlorination of a saturated carbon	-127
CC1COC(Br)C1 -> CC1C=COC1 + hydrogen bromide (Br)	loss of hydrogen bromide	77
CC1COC(Br)C1 + chlorine (ClCl) -> CC1COC(Br)C1Cl + hydrogen chloride (Cl)	chlorination of a saturated carbon	-119
CN(C)CPC(F)(F)F + chlorine (ClCl) -> CN(C)C(Cl)PC(F)(F)F + hydrogen chloride (Cl)	chlorination of a saturated carbon	-142
CN(C)CPC(F)(F)F + chlorine (ClCl) -> CN(CCl)CPC(F)(F)F + hydrogen chloride (Cl)	chlorination of a saturated carbon	-141
OCCC=NCB(O)O -> O=CCC=NCB(O)O + hydrogen ([H][H])	loss of hydrogen from the alcohol	78
OCCC=NCB(O)O + methane (C) -> CCC=NCB(O)O + methanol (CO)	exchange of groups with methane	30
OCCC=NCB(O)O + chlorine (ClCl) -> OCC(Cl)C=NCB(O)O + hydrogen chloride (Cl)	chlorination of a saturated carbon	-118
OCCC=NCB(O)O -> C=CC=NCB(O)O + water (O)	loss of water	30
OCCC=NCB(O)O + hydrogen ([H][H]) -> OCCCNCB(O)O	hydrogenation of the C=N bond	-71
OCCC=NCB(O)O + methane (C) -> C=NCB(O)O + 1-propanol (CCCO)	exchange of groups with methane	42
OCCC=NCB(O)O + chlorine (ClCl) -> OCCC=NC(Cl)B(O)O + hydrogen chloride (Cl)	chlorination of a saturated carbon	-113
CNCC#N + chlorine (ClCl) -> CNC(Cl)C#N + hydrogen chloride (Cl)	chlorination of a saturated carbon	-119
CNCC#N + methane (C) -> acetonitrile (CC#N) + dimethylamine (CNC)	exchange of groups with methane	9
CNCC#N + chlorine (ClCl) -> N#CCNCCl + hydrogen chloride (Cl)	chlorination of a saturated carbon	-133
CNCC#N + water (O) -> CNCC(N)=O	addition of water to the C≡N bond	-84
CNCC#N + methane (C) -> hydrogen cyanide (C#N) + CCNC	exchange of groups with methane	35
CP(C)N1CCCC1 + chlorine (ClCl) -> CP(C)N1CCC(Cl)C1 + hydrogen chloride (Cl)	chlorination of a saturated carbon	-132
C#CCC(CO)C(N)=O -> C#CCC(=C)C(N)=O + water (O)	loss of water	44
C#CCC(CO)C(N)=O + chlorine (ClCl) -> C#CC(Cl)C(CO)C(N)=O + hydrogen chloride (Cl)	chlorination of a saturated carbon	-102
C#CCC(CO)C(N)=O + water (O) -> C#CCC(CO)C(=O)O + ammonia (N)	hydrolysis of the C(=O)-N bond	13
C#CCC(CO)C(N)=O + hydrogen ([H][H]) -> C=CCC(CO)C(N)=O	hydrogenation of the C#C bond to C=C	-164
C#CCC(CO)C(N)=O + methane (C) -> C#CCCCO + acetamide (CC(N)=O)	exchange of groups with methane	28
C#CCC(CO)C(N)=O + methane (C) -> propyne (C#CC) + CC(CO)C(N)=O	exchange of groups with methane	13
C#CCC(CO)C(N)=O -> C#CCC(C=O)C(N)=O + hydrogen ([H][H])	loss of hydrogen from the alcohol	85
C#CCC(CO)C(N)=O + chlorine (ClCl) -> C#CCC(Cl)(CO)C(N)=O + hydrogen chloride (Cl)	chlorination of a saturated carbon	-117
CN(C)COC(=O)CO + chlorine (ClCl) -> CN(C)C(Cl)OC(=O)CO + hydrogen chloride (Cl)	chlorination of a saturated carbon	-131
CN(C)COC(=O)CO + chlorine (ClCl) -> CN(C)COC(=O)C(O)Cl + hydrogen chloride (Cl)	chlorination of a saturated carbon	-128
CN(C)COC(=O)CO + water (O) -> CN(C)CO + O=C(O)CO	hydrolysis of the C(=O)-O bond	19
CN(C)COC(=O)CO + methane (C) -> CC(=O)OCN(C)C + methanol (CO)	exchange of groups with methane	24
CN(C)COC(=O)CO -> CN(C)COC(=O)C=O + hydrogen ([H][H])	loss of hydrogen from the alcohol	107
CN(C)COC(=O)CO + methane (C) -> ethanol (CCO) + CN(C)COC=O	exchange of groups with methane	41